**Calculated conformers (isolated molecules, atoms numbered as in the SMILES, hydrogens last, ±0.004 eV)**

**NC[C@@]1(N)COCO1**

conformer	shape	relative energy (eV)
1	H9-N1-C2-C3 -175°; N1-C2-C3-N4 62°; C2-C3-N4-H13 -168°	0.000
2	H9-N1-C2-C3 -68°; N1-C2-C3-N4 173°; C2-C3-N4-H13 177°	0.022
3	H9-N1-C2-C3 180°; N1-C2-C3-N4 -67°; C2-C3-N4-H13 174°	0.035
4	H9-N1-C2-C3 -49°; N1-C2-C3-N4 171°; C2-C3-N4-H13 -63°	0.071
5	H9-N1-C2-C3 -70°; N1-C2-C3-N4 -62°; C2-C3-N4-H13 -67°	0.077

18
NC[C@@]1(N)COCO1 conformer 1, 0.000 eV
N 0.494 -1.871 -1.336
C 0.934 -1.093 -0.184
C -0.188 -0.164 0.244
N -1.320 -0.936 0.645
C 0.233 0.824 1.338
O 0.578 2.008 0.645
C -0.350 2.033 -0.405
O -0.442 0.715 -0.886
H 1.190 -2.557 -1.589
H 0.376 -1.252 -2.128
H 1.820 -0.478 -0.370
H 1.149 -1.776 0.638
H -2.139 -0.354 0.750
H -1.505 -1.641 -0.058
H 1.095 0.484 1.906
H -0.609 0.999 2.017
H 0.010 2.688 -1.193
H -1.328 2.370 -0.033

18
NC[C@@]1(N)COCO1 conformer 2, 0.022 eV
N 0.579 0.700 1.874
C 0.648 1.255 0.531
C 0.040 0.288 -0.471
N -0.018 0.922 -1.757
C 0.762 -1.056 -0.561
O -0.296 -1.983 -0.768
C -1.296 -1.511 0.090
O -1.270 -0.099 0.006
H -0.387 0.661 2.170
H 1.074 1.289 2.527
H 1.691 1.410 0.258
H 0.135 2.218 0.419
H -0.382 0.270 -2.440
H -0.655 1.707 -1.724
H 1.281 -1.266 0.376
H 1.442 -1.104 -1.405
H -2.259 -1.883 -0.247
H -1.090 -1.819 1.122

18
NC[C@@]1(N)COCO1 conformer 3, 0.035 eV
N 1.257 -1.893 0.355
C 0.959 -0.871 -0.639
C -0.259 -0.092 -0.187
N -1.410 -0.956 -0.208
C -0.091 0.556 1.190
O -0.770 1.796 1.048
C -0.403 2.203 -0.240
O -0.430 1.047 -1.052
H 2.063 -2.437 0.082
H 0.469 -2.524 0.428
H 0.763 -1.257 -1.647
H 1.800 -0.182 -0.709
H -2.207 -0.472 0.188
H -1.644 -1.173 -1.169
H 0.968 0.715 1.410
H -0.553 -0.014 1.989
H -1.122 2.929 -0.609
H 0.611 2.624 -0.230

18
NC[C@@]1(N)COCO1 conformer 4, 0.071 eV
N -1.417 0.836 -1.545
C -0.234 1.311 -0.855
C 0.444 0.321 0.090
N 1.695 0.876 0.518
C -0.388 -0.098 1.299
O -0.013 -1.451 1.503
C 0.063 -1.959 0.198
O 0.608 -0.935 -0.608
H -1.224 -0.060 -1.971
H -2.192 0.711 -0.910
H -0.480 2.210 -0.290
H 0.506 1.603 -1.602
H 2.306 1.002 -0.279
H 2.158 0.237 1.153
H -0.150 0.474 2.189
H -1.459 -0.031 1.081
H 0.716 -2.828 0.193
H -0.939 -2.219 -0.166

**C[S@@](=O)/C=C\c1cccc(N)c1**

conformer	shape	relative energy (eV)
1	C1-S2-C4-C5 154°; C4-C5-C6-C7 -142°; C9-C10-N11-H21 27°	0.000
2	C1-S2-C4-C5 71°; C4-C5-C6-C7 -155°; C9-C10-N11-H21 -27°	0.022
3	C1-S2-C4-C5 70°; C4-C5-C6-C7 26°; C9-C10-N11-H21 27°	0.038
4	C1-S2-C4-C5 152°; C4-C5-C6-C7 38°; C9-C10-N11-H21 -156°	0.044
5	C1-S2-C4-C5 105°; C4-C5-C6-C7 -147°; C9-C10-N11-H21 -159°	0.054

**C=C(C)/C=C/N(C)CCO**

conformer	shape	relative energy (eV)
1	C1-C2-C4-C5 -180°; C4-C5-N6-C7 9°; C5-N6-C8-C9 142°; N6-C8-C9-O10 -57°; C8-C9-O10-H25 44°	0.000
2	C1-C2-C4-C5 -179°; C4-C5-N6-C7 11°; C5-N6-C8-C9 74°; N6-C8-C9-O10 57°; C8-C9-O10-H25 -46°	0.033
3	C1-C2-C4-C5 -179°; C4-C5-N6-C7 5°; C5-N6-C8-C9 -73°; N6-C8-C9-O10 -68°; C8-C9-O10-H25 175°	0.065
4	C1-C2-C4-C5 -180°; C4-C5-N6-C7 168°; C5-N6-C8-C9 -112°; N6-C8-C9-O10 61°; C8-C9-O10-H25 -52°	0.085
5	C1-C2-C4-C5 179°; C4-C5-N6-C7 -7°; C5-N6-C8-C9 77°; N6-C8-C9-O10 -177°; C8-C9-O10-H25 -68°	0.105

**C=C(C)/C=C\N(C)CCO**

conformer	shape	relative energy (eV)
1	C1-C2-C4-C5 -158°; C4-C5-N6-C7 70°; C5-N6-C8-C9 74°; N6-C8-C9-O10 58°; C8-C9-O10-H25 -43°	0.000
2	C1-C2-C4-C5 17°; C4-C5-N6-C7 60°; C5-N6-C8-C9 72°; N6-C8-C9-O10 59°; C8-C9-O10-H25 -48°	0.013
3	C1-C2-C4-C5 -41°; C4-C5-N6-C7 -24°; C5-N6-C8-C9 -113°; N6-C8-C9-O10 60°; C8-C9-O10-H25 -48°	0.032
4	C1-C2-C4-C5 -158°; C4-C5-N6-C7 66°; C5-N6-C8-C9 153°; N6-C8-C9-O10 -54°; C8-C9-O10-H25 38°	0.033
5	C1-C2-C4-C5 -55°; C4-C5-N6-C7 -4°; C5-N6-C8-C9 137°; N6-C8-C9-O10 -55°; C8-C9-O10-H25 42°	0.055